**Electron affinities of radicals (computed, isolated molecules, 298.15 K, from a machine-learned potential, ±2 kJ/mol)**

radical: anion, electron affinity (kJ/mol)
C=C[C]1C(=O)NC1CC: C=C[C-]1C(=O)NC1CC, 172
[S]CC=CCl: [S-]CC=CCl, 227
[N-]=[N+]=CC(=O)[CH]CF: [N-]=[N+]=CC(=O)[CH-]CF, 228
C=CC1C(=O)[N]C1CC: C=CC1C(=O)[N-]C1CC, 282